# Computed electron affinities of radicals (gas phase, 298.15 K, ±0.02 eV)

| radical | anion | electron affinity (eV) |
| --- | --- | --- |
| [NH]c1ccc(-c2cc(N)on2)cc1 | [NH-]c1ccc(-c2cc(N)on2)cc1 | 1.958 |
| [NH]c1cc(O)on1 | [NH-]c1cc(O)on1 | 2.061 |
| [NH]c1cc(-c2ccc(N)cc2)no1 | [NH-]c1cc(-c2ccc(N)cc2)no1 | 2.112 |
| [NH]c1cc(CO)on1 | [NH-]c1cc(CO)on1 | 2.114 |
| [NH]c1cc(F)on1 | [NH-]c1cc(F)on1 | 2.259 |
| [NH]c1ccc(-c2cc(-c3ccccc3)no2)cc1 | [NH-]c1ccc(-c2cc(-c3ccccc3)no2)cc1 | 2.276 |
| [NH]c1ccc(-c2cc(-c3cccs3)no2)cc1 | [NH-]c1ccc(-c2cc(-c3cccs3)no2)cc1 | 2.306 |
| [NH]c1cc(Br)on1 | [NH-]c1cc(Br)on1 | 2.310 |
| Nc1cc(C[O])on1 | Nc1cc(C[O-])on1 | 2.416 |
| [NH]c1cc(C(F)(F)F)on1 | [NH-]c1cc(C(F)(F)F)on1 | 2.473 |
| [NH]c1cc(Cl)no1 | [NH-]c1cc(Cl)no1 | 2.478 |
| Nc1cc([O])on1 | Nc1cc([O-])on1 | 2.571 |
| [NH]c1cc(-c2ccc([N+](=O)[O-])cc2)no1 | [NH-]c1cc(-c2ccc([N+](=O)[O-])cc2)no1 | 2.635 |
| [NH]c1ccc(-c2cc([N+](=O)[O-])no2)cc1 | [NH-]c1ccc(-c2cc([N+](=O)[O-])no2)cc1 | 2.693 |
| Nc1cc([S])on1 | Nc1cc([S-])on1 | 2.763 |